**Conformers, calculated (gas phase, atoms numbered as in the SMILES, hydrogens last, from a machine-learned potential, ±0.4 kJ/mol)**

CCc1cnc(C(=O)O)cn1

| conformer | shape | energy above the lowest (kJ/mol) |
| --- | --- | --- |
| 1 | C1-C2-C3-C4 108°; N5-C6-C7-O8 -179°; C6-C7-O9-H18 0°; hydrogen bond O9-H···N5 2.02 Å | 0.00 |
| 2 | C1-C2-C3-C4 111°; N5-C6-C7-O8 -178°; C6-C7-O9-H18 180° | 10.95 |
| 3 | C1-C2-C3-C4 -107°; N5-C6-C7-O8 3°; C6-C7-O9-H18 -180° | 15.17 |

CCc1cnc(C(C)(C)C)cn1

| conformer | shape | energy above the lowest (kJ/mol) |
| --- | --- | --- |
| 1 | C1-C2-C3-C4 -109°; N5-C6-C7-C8 179° | 0.00 |
| 2 | C1-C2-C3-C4 107°; N5-C6-C7-C8 -5° | 3.46 |